# Calculated enthalpies of isomers (gas phase, 298.15 K)

## C10H9F3O4 (±0.7 kcal/mol)

isomer: relative enthalpy (kcal/mol)
O=C(O)C(O)(O)Cc1ccc(C(F)(F)F)cc1: 0.0
O=C(O)c1cccc([C@H](CO)OC(F)(F)F)c1: 5.3
O=C(OCO)OCc1ccc(C(F)(F)F)cc1: 10.1
O=C(OCOC(F)(F)F)OCc1ccccc1: 14.4
O=C(O)[C@H](COC(F)(F)F)Oc1ccccc1: 19.2
O=C(OCOc1ccccc1)OCC(F)(F)F: 21.6

## C8H15NO (±0.2 kcal/mol)

C=C[C@H](N/C=C\CC)OC: 0.0
C=C[C@H](N/C=C/CC)OC: 0.6

## C13H13N5O5 (±0.3 kcal/mol)

CCO[C@](O)(C(=O)O)c1cnccc1[C@@H](C#N)Nc1ncno1: 0.0
CCO[C@](O)(C(=O)O)c1cnccc1[C@H](C#N)Nc1ncno1: 1.7

## C7H12N2O2 (±0.5 kcal/mol)

CC(=O)N1CC[C@H](C(N)=O)C1: 0.0
CC(=O)N/C=C\C(=O)CCN: 17.3
C[C@H](CCC#N)OC(=O)CN: 18.0
C=CCNC(=O)[C@H](N)C(C)=O: 26.1
CC(=O)OC[C@H](C#N)N(C)C: 33.7
COCN(C)C(=O)CCC#N: 34.3
CC(=O)C[C@H]1N[C@H]1NC(C)=O: 34.4
CN(C)CC(=O)[C@H](O)CC#N: 42.5
CCOC(C)(C)c1ncon1: 53.9
C=CCC/C(=N/O)NC(C)=O: 55.3
COCC/C(=N\CC#N)OC: 56.6
NCCC(=O)O/N=C/C1CC1: 75.8

## C7H8O2 (±0.19 kcal/mol)

C#C[C@H]1CO[C@H](C=O)C1: 0.0
C#C[C@H]1CO[C@@H](C=O)C1: 0.1

## C6H11NO (±0.18 kcal/mol)

CC(=O)N[C@H]1C[C@@H]1C: 0.0
CC(=O)N[C@H]1C[C@H]1C: 0.4

## C10H10F3N (±0.6 kcal/mol)

FC(F)(F)[C@H]1CCCc2cnccc21: 0.0
N=C(Cc1ccccc1)CC(F)(F)F: 8.7
Nc1cccc(/C=C/CC(F)(F)F)c1: 8.7
Cc1ccc(CC(=N)C(F)(F)F)cc1: 11.9
C/N=C(\C)c1ccc(C(F)(F)F)cc1: 14.6
FC(F)(F)C/N=C/Cc1ccccc1: 16.5
FC(F)(F)C/C=N/Cc1ccccc1: 16.8
NCc1cccc(/C=C/C(F)(F)F)c1: 17.0
NC/C=C/c1ccc(C(F)(F)F)cc1: 17.7
N[C@H]1C[C@@H]1c1ccc(C(F)(F)F)cc1: 24.9
C[C@H]1N[C@@H]1c1ccc(C(F)(F)F)cc1: 25.7
CC(C)C#Cc1c(C(F)F)c[nH]c1F: 59.2

## C10H16OS (±0.2 kcal/mol)

C=C/C=C(/SC)C(=O)C(C)(C)C: 0.0
C=C/C=C(\SC)C(=O)C(C)(C)C: 0.5